Bonds broken and formed, calculated (gas phase, 298.15 K, bond dissociation enthalpies in kJ/mol, ±1.8 kJ/mol)

Cc1cncs1 + hydrogen chloride, Cl → Clc1cncs1 + methane, C; broken C-C in Cc1cncs1 458.1, Cl-H in hydrogen chloride, Cl 431.1; formed C-Cl in Clc1cncs1 408.3, C-H in methane, C 438.0; ΔH 889.2 - 846.3 = 42.9 kJ/mol

Clc1cncs1 + hydrogen chloride, Cl → Clc1cnc(Cl)s1 + hydrogen, [H][H]; broken C-H in Clc1cncs1 463.8, Cl-H in hydrogen chloride, Cl 431.1; formed C-Cl in Clc1cnc(Cl)s1 386.1, H-H in hydrogen, [H][H] 435.4; ΔH 894.9 - 821.5 = 73.4 kJ/mol